# Bonds broken and formed, computed (isolated molecules, 298.15 K, bond dissociation enthalpies in kJ/mol, from a machine-learned potential, ±2 kJ/mol)

CC(=O)CC=CC=CN + Cl → NC=CC=CCl + CC(C)=O: ΔH 25.0 kJ/mol
  broken: C-C in CC(=O)CC=CC=CN 402.6, Cl-H in Cl 431.1
  formed: C-Cl in NC=CC=CCl 405.5, C-H in CC(C)=O 403.2

CC1CCN(C(C)C)C(=O)C1 + ClCl → CC1CC(=O)N(C(C)C)CC1Cl + Cl: ΔH -127.0 kJ/mol
  broken: C-H in CC1CCN(C(C)C)C(=O)C1 418.1, Cl-Cl in ClCl 242.0
  formed: C-Cl in CC1CC(=O)N(C(C)C)CC1Cl 356.0, H-Cl in Cl 431.1

CC(CN)[Si](C)(C)c1ncc(CO)[nH]1 + Br → NCBr + CC[Si](C)(C)c1ncc(CO)[nH]1: ΔH 16.2 kJ/mol
  broken: C-C in CC(CN)[Si](C)(C)c1ncc(CO)[nH]1 341.6, Br-H in Br 364.7
  formed: C-Br in NCBr 285.1, C-H in CC[Si](C)(C)c1ncc(CO)[nH]1 405.0